# Calculated bond lengths and angles (gas phase, atoms numbered as in the SMILES, hydrogens last)

## C=C[C@@H](O/C=C\CC#N)c1ccco1

| bond | length (Å) |
| --- | --- |
| C1=C2 | 1.329 |
| C2-C3 | 1.498 |
| C3-O4 | 1.432 |
| O4-C5 | 1.356 |
| C5=C6 | 1.331 |
| C6-C7 | 1.508 |
| C7-C8 | 1.467 |
| C8#N9 | 1.156 |
| C3-C10 | 1.492 |
| C10:C11 | 1.357 |
| C11:C12 | 1.430 |
| C12:C13 | 1.355 |
| C13:O14 | 1.359 |
| O14:C10 | 1.367 |
| C1-H15 | 1.079 |
| C1-H16 | 1.080 |
| C2-H17 | 1.083 |
| C3-H18 | 1.096 |
| C5-H19 | 1.084 |
| C6-H20 | 1.078 |
| C7-H21 | 1.091 |
| C7-H22 | 1.088 |
| C11-H23 | 1.076 |
| C12-H24 | 1.075 |
| C13-H25 | 1.074 |

| angle | value (degrees) |
| --- | --- |
| C1-C2-C3 | 124.9 |
| C2-C3-O4 | 108.2 |
| C2-C3-C10 | 111.3 |
| O4-C3-C10 | 111.3 |
| C3-O4-C5 | 114.8 |
| O4-C5-C6 | 120.1 |
| C5-C6-C7 | 121.9 |
| C6-C7-C8 | 112.5 |
| C7-C8-N9 | 179.8 |
| C3-C10-C11 | 132.9 |
| C3-C10-O14 | 116.5 |
| C11-C10-O14 | 110.4 |
| C10-C11-C12 | 106.1 |
| C11-C12-C13 | 106.2 |

## C=C[C@@H](O/C=C/CC(=O)O)C1CCC1

| bond | length (Å) |
| --- | --- |
| C1=C2 | 1.330 |
| C2-C3 | 1.501 |
| C3-O4 | 1.424 |
| O4-C5 | 1.355 |
| C5=C6 | 1.334 |
| C6-C7 | 1.494 |
| C7-C8 | 1.507 |
| C8=O9 | 1.202 |
| C8-O10 | 1.351 |
| C3-C11 | 1.512 |
| C11-C12 | 1.545 |
| C12-C13 | 1.545 |
| C13-C14 | 1.545 |
| C14-C11 | 1.543 |
| C1-H15 | 1.081 |
| C1-H16 | 1.080 |
| C2-H17 | 1.085 |
| C3-H18 | 1.098 |
| C5-H19 | 1.083 |
| C6-H20 | 1.080 |
| C7-H21 | 1.094 |
| C7-H22 | 1.090 |
| O10-H23 | 0.965 |
| C11-H24 | 1.091 |
| C12-H25 | 1.091 |
| C12-H26 | 1.087 |
| C13-H27 | 1.089 |
| C13-H28 | 1.087 |
| C14-H29 | 1.091 |
| C14-H30 | 1.087 |

| angle | value (degrees) |
| --- | --- |
| C1-C2-C3 | 125.0 |
| C2-C3-O4 | 113.0 |
| C2-C3-C11 | 111.1 |
| O4-C3-C11 | 106.2 |
| C3-O4-C5 | 117.8 |
| O4-C5-C6 | 128.4 |
| C5-C6-C7 | 120.7 |
| C6-C7-C8 | 112.7 |
| C7-C8-O9 | 126.2 |
| C7-C8-O10 | 111.2 |
| O9-C8-O10 | 122.5 |
| C3-C11-C12 | 118.1 |
| C3-C11-C14 | 118.6 |
| C12-C11-C14 | 88.4 |

## C=C[C@@H](O/C=C\CC(=O)O)C1CCC1

| bond | length (Å) |
| --- | --- |
| C1=C2 | 1.331 |
| C2-C3 | 1.494 |
| C3-O4 | 1.441 |
| O4-C5 | 1.369 |
| C5=C6 | 1.332 |
| C6-C7 | 1.504 |
| C7-C8 | 1.522 |
| C8=O9 | 1.199 |
| C8-O10 | 1.347 |
| C3-C11 | 1.507 |
| C11-C12 | 1.546 |
| C12-C13 | 1.545 |
| C13-C14 | 1.545 |
| C14-C11 | 1.543 |
| C1-H15 | 1.080 |
| C1-H16 | 1.083 |
| C2-H17 | 1.085 |
| C3-H18 | 1.096 |
| C5-H19 | 1.081 |
| C6-H20 | 1.079 |
| C7-H21 | 1.093 |
| C7-H22 | 1.085 |
| O10-H23 | 0.971 |
| C11-H24 | 1.092 |
| C12-H25 | 1.091 |
| C12-H26 | 1.087 |
| C13-H27 | 1.087 |
| C13-H28 | 1.088 |
| C14-H29 | 1.091 |
| C14-H30 | 1.087 |

| angle | value (degrees) |
| --- | --- |
| C1-C2-C3 | 123.4 |
| C2-C3-O4 | 110.5 |
| C2-C3-C11 | 112.6 |
| O4-C3-C11 | 105.9 |
| C3-O4-C5 | 115.7 |
| O4-C5-C6 | 120.1 |
| C5-C6-C7 | 123.2 |
| C6-C7-C8 | 113.5 |
| C7-C8-O9 | 123.8 |
| C7-C8-O10 | 115.3 |
| O9-C8-O10 | 120.9 |
| C3-C11-C12 | 118.4 |
| C3-C11-C14 | 117.7 |
| C12-C11-C14 | 88.5 |

## C=C[C@@H](O/C=C/CC(C)=O)[C@@H]1CO1

| bond | length (Å) |
| --- | --- |
| C1=C2 | 1.330 |
| C2-C3 | 1.498 |
| C3-O4 | 1.428 |
| O4-C5 | 1.357 |
| C5=C6 | 1.334 |
| C6-C7 | 1.492 |
| C7-C8 | 1.519 |
| C8-C9 | 1.507 |
| C8=O10 | 1.210 |
| C3-C11 | 1.507 |
| C11-C12 | 1.459 |
| C12-O13 | 1.431 |
| O13-C11 | 1.425 |
| C1-H14 | 1.083 |
| C1-H15 | 1.080 |
| C2-H16 | 1.082 |
| C3-H17 | 1.096 |
| C5-H18 | 1.082 |
| C6-H19 | 1.078 |
| C7-H20 | 1.097 |
| C7-H21 | 1.093 |
| C9-H22 | 1.085 |
| C9-H23 | 1.090 |
| C9-H24 | 1.091 |
| C11-H25 | 1.084 |
| C12-H26 | 1.082 |
| C12-H27 | 1.082 |

| angle | value (degrees) |
| --- | --- |
| C1-C2-C3 | 123.3 |
| C2-C3-O4 | 111.2 |
| C2-C3-C11 | 112.8 |
| O4-C3-C11 | 104.9 |
| C3-O4-C5 | 117.4 |
| O4-C5-C6 | 128.5 |
| C5-C6-C7 | 121.1 |
| C6-C7-C8 | 113.4 |
| C7-C8-C9 | 115.9 |
| C7-C8-O10 | 122.1 |
| C9-C8-O10 | 122.0 |
| C3-C11-C12 | 122.1 |
| C3-C11-O13 | 117.1 |
| C12-C11-O13 | 59.5 |

## C=C[C@@H](O/C=C\CC(C)=O)[C@@H]1CO1

| bond | length (Å) |
| --- | --- |
| C1=C2 | 1.331 |
| C2-C3 | 1.499 |
| C3-O4 | 1.415 |
| O4-C5 | 1.363 |
| C5=C6 | 1.333 |
| C6-C7 | 1.503 |
| C7-C8 | 1.521 |
| C8-C9 | 1.506 |
| C8=O10 | 1.212 |
| C3-C11 | 1.514 |
| C11-C12 | 1.457 |
| C12-O13 | 1.438 |
| O13-C11 | 1.423 |
| C1-H14 | 1.080 |
| C1-H15 | 1.080 |
| C2-H16 | 1.084 |
| C3-H17 | 1.097 |
| C5-H18 | 1.081 |
| C6-H19 | 1.079 |
| C7-H20 | 1.093 |
| C7-H21 | 1.090 |
| C9-H22 | 1.090 |
| C9-H23 | 1.090 |
| C9-H24 | 1.085 |
| C11-H25 | 1.086 |
| C12-H26 | 1.081 |
| C12-H27 | 1.081 |

| angle | value (degrees) |
| --- | --- |
| C1-C2-C3 | 124.9 |
| C2-C3-O4 | 109.5 |
| C2-C3-C11 | 109.6 |
| O4-C3-C11 | 111.4 |
| C3-O4-C5 | 116.5 |
| O4-C5-C6 | 119.9 |
| C5-C6-C7 | 122.8 |
| C6-C7-C8 | 114.9 |
| C7-C8-C9 | 117.4 |
| C7-C8-O10 | 121.0 |
| C9-C8-O10 | 121.6 |
| C3-C11-C12 | 121.4 |
| C3-C11-O13 | 116.4 |
| C12-C11-O13 | 59.9 |

## C=C[C@@H](O/C=C\CC(C)=O)[C@H]1CO1

| bond | length (Å) |
| --- | --- |
| C1=C2 | 1.330 |
| C2-C3 | 1.497 |
| C3-O4 | 1.418 |
| O4-C5 | 1.367 |
| C5=C6 | 1.332 |
| C6-C7 | 1.501 |
| C7-C8 | 1.520 |
| C8-C9 | 1.507 |
| C8=O10 | 1.211 |
| C3-C11 | 1.506 |
| C11-C12 | 1.460 |
| C12-O13 | 1.430 |
| O13-C11 | 1.428 |
| C1-H14 | 1.080 |
| C1-H15 | 1.079 |
| C2-H16 | 1.084 |
| C3-H17 | 1.097 |
| C5-H18 | 1.082 |
| C6-H19 | 1.080 |
| C7-H20 | 1.091 |
| C7-H21 | 1.088 |
| C9-H22 | 1.085 |
| C9-H23 | 1.089 |
| C9-H24 | 1.092 |
| C11-H25 | 1.085 |
| C12-H26 | 1.084 |
| C12-H27 | 1.081 |

| angle | value (degrees) |
| --- | --- |
| C1-C2-C3 | 124.8 |
| C2-C3-O4 | 108.8 |
| C2-C3-C11 | 110.5 |
| O4-C3-C11 | 110.8 |
| C3-O4-C5 | 115.2 |
| O4-C5-C6 | 121.1 |
| C5-C6-C7 | 124.0 |
| C6-C7-C8 | 109.7 |
| C7-C8-C9 | 116.2 |
| C7-C8-O10 | 121.5 |
| C9-C8-O10 | 122.3 |
| C3-C11-C12 | 120.4 |
| C3-C11-O13 | 116.0 |
| C12-C11-O13 | 59.3 |